Conformers, computed (gas phase, atoms numbered as in the SMILES, hydrogens last, from a machine-learned potential, ±0.1 kcal/mol)

C[C@H](CO)S[C@]1(OC(F)(F)F)O[C@]1(N)CP(C)C:

conformer,shape,ΔE (kcal/mol)
1,C1-C2-C3-O4 -63°; C2-C3-O4-H25 -82°; C1-C2-S5-C6 168°; C2-S5-C6-O7 57°; S5-C6-O7-C8 62°; hydrogen bond O4-H···O12 2.15 Å,0.00
2,C1-C2-C3-O4 172°; C2-C3-O4-H25 54°; C1-C2-S5-C6 -84°; C2-S5-C6-O7 86°; S5-C6-O7-C8 57°,1.01
3,C1-C2-C3-O4 59°; C2-C3-O4-H25 180°; C1-C2-S5-C6 -80°; C2-S5-C6-O7 83°; S5-C6-O7-C8 58°,2.77
4,C1-C2-C3-O4 61°; C2-C3-O4-H25 -74°; C1-C2-S5-C6 -72°; C2-S5-C6-O7 87°; S5-C6-O7-C8 50°,4.59
5,C1-C2-C3-O4 60°; C2-C3-O4-H25 176°; C1-C2-S5-C6 -67°; C2-S5-C6-O7 -21°; S5-C6-O7-C8 -91°,5.85

C[C@H](CO)S[C@]1(OC(F)(F)F)O[C@@]1(N)CP(C)C:

conformer,shape,ΔE (kcal/mol)
1,C1-C2-C3-O4 -62°; C2-C3-O4-H25 -67°; C1-C2-S5-C6 -148°; C2-S5-C6-O7 -48°; S5-C6-O7-C8 -91°,0.00
2,C1-C2-C3-O4 65°; C2-C3-O4-H25 177°; C1-C2-S5-C6 -152°; C2-S5-C6-O7 -72°; S5-C6-O7-C8 -91°,0.78
3,C1-C2-C3-O4 60°; C2-C3-O4-H25 157°; C1-C2-S5-C6 -152°; C2-S5-C6-O7 115°; S5-C6-O7-C8 -91°,1.50
4,C1-C2-C3-O4 -58°; C2-C3-O4-H25 69°; C1-C2-S5-C6 -160°; C2-S5-C6-O7 -74°; S5-C6-O7-C8 -90°,2.36
5,C1-C2-C3-O4 179°; C2-C3-O4-H25 174°; C1-C2-S5-C6 -48°; C2-S5-C6-O7 -47°; S5-C6-O7-C8 -94°,2.41